Calculated vibrations (gas phase, harmonic)

**Nc1ccc(CC(=O)NCc2cccs2)cc1, C13H14N2OS**

Vibrational wavenumbers, cm⁻¹: 6, 24, 28, 44, 55, 72, 151, 186, 216, 280, 287, 301, 321, 358, 396, 409, 416, 493, 516, 520, 550, 571, 610, 630, 648, 654, 670, 692, 713, 736, 763, 805, 833, 836, 842, 859, 869, 874, 913, 940, 957, 975, 1022, 1034, 1064, 1091, 1095, 1101, 1144, 1191, 1200, 1202, 1232, 1245, 1272, 1306, 1312, 1322, 1344, 1360, 1380, 1401, 1466, 1473, 1475, 1482, 1548, 1560, 1579, 1632, 1658, 1676, 1738, 3057, 3074, 3110, 3131, 3164, 3168, 3181, 3185, 3203, 3223, 3251, 3568, 3610, 3670
Zero-point energy: 156.1 kcal/mol
Entropy at 298.15 K (vibrations below 60 cm^-1 counted as 60): 533.4 J/(mol K)
Rotational constants (GHz): 0.646, 0.263, 0.215

**COCCC(=C=O)CN, C6H11NO2**

Vibrational wavenumbers, cm⁻¹: 40, 75, 105, 110, 164, 176, 230, 237, 298, 341, 381, 463, 513, 569, 665, 710, 843, 875, 903, 988, 1027, 1088, 1114, 1167, 1172, 1189, 1200, 1230, 1257, 1289, 1350, 1366, 1396, 1420, 1446, 1474, 1481, 1490, 1500, 1512, 1527, 1659, 2168, 2980, 2999, 3017, 3037, 3055, 3056, 3090, 3101, 3144, 3502, 3592
Zero-point energy: 106.9 kcal/mol
Entropy at 298.15 K (vibrations below 60 cm^-1 counted as 60): 423.3 J/(mol K)
Rotational constants (GHz): 2.596, 0.927, 0.757

**CC[C@](C)(CSC)c1cccc(C)c1, C13H20S**

Vibrational wavenumbers, cm⁻¹: 27, 32, 71, 79, 94, 136, 149, 188, 203, 211, 227, 235, 260, 321, 341, 349, 361, 364, 437, 453, 492, 515, 539, 614, 696, 716, 720, 777, 789, 800, 821, 870, 898, 913, 930, 937, 975, 992, 993, 1014, 1019, 1022, 1042, 1064, 1080, 1113, 1139, 1160, 1188, 1195, 1212, 1245, 1279, 1290, 1320, 1349, 1357, 1359, 1370, 1408, 1416, 1417, 1449, 1457, 1472, 1492, 1496, 1497, 1500, 1504, 1509, 1515, 1526, 1531, 1634, 1654, 3027, 3031, 3036, 3038, 3042, 3044, 3068, 3088, 3104, 3109, 3116, 3120, 3127, 3128, 3133, 3147, 3171, 3182, 3194, 3197
Zero-point energy: 187.2 kcal/mol
Entropy at 298.15 K (vibrations below 60 cm^-1 counted as 60): 525.1 J/(mol K)
Rotational constants (GHz): 0.693, 0.532, 0.406

**CCC[C@H](CC=O)c1ccc(C#N)cc1, C13H15NO**

Vibrational wavenumbers, cm⁻¹: 35, 42, 58, 80, 98, 112, 129, 142, 195, 219, 228, 252, 291, 296, 391, 407, 432, 497, 520, 554, 570, 643, 658, 705, 728, 759, 766, 819, 851, 854, 899, 903, 930, 975, 989, 1015, 1038, 1046, 1076, 1090, 1116, 1141, 1150, 1199, 1217, 1224, 1232, 1254, 1283, 1314, 1330, 1337, 1341, 1384, 1395, 1406, 1418, 1420, 1448, 1451, 1492, 1501, 1508, 1516, 1547, 1611, 1658, 1780, 2280, 2931, 3012, 3016, 3031, 3035, 3044, 3053, 3064, 3076, 3108, 3118, 3178, 3196, 3206, 3211
Zero-point energy: 156.6 kcal/mol
Entropy at 298.15 K (vibrations below 60 cm^-1 counted as 60): 518.6 J/(mol K)
Rotational constants (GHz): 0.746, 0.382, 0.286

**C=Cc1cccc(NCCC)c1, C11H15N**

Vibrational wavenumbers, cm⁻¹: 22, 49, 77, 89, 144, 204, 210, 225, 244, 291, 302, 409, 435, 457, 526, 543, 582, 633, 680, 725, 763, 767, 791, 874, 882, 911, 921, 927, 937, 982, 1008, 1016, 1044, 1067, 1116, 1122, 1167, 1180, 1191, 1207, 1273, 1291, 1326, 1330, 1340, 1352, 1358, 1409, 1421, 1436, 1467, 1501, 1509, 1514, 1530, 1532, 1542, 1636, 1654, 1684, 2968, 3026, 3039, 3048, 3078, 3113, 3122, 3149, 3156, 3160, 3182, 3205, 3213, 3247, 3594
Zero-point energy: 147.4 kcal/mol
Entropy at 298.15 K (vibrations below 60 cm^-1 counted as 60): 460.7 J/(mol K)
Rotational constants (GHz): 2.930, 0.364, 0.327